Tautomeric equilibria, computed (gas phase, 298.15 K, from a machine-learned potential, ±1.9 kJ/mol):

tautomer A: tautomer B, ΔH (A to B) (kJ/mol), ΔG (A to B) (kJ/mol)
- NCC1CCCC1=[N+]([O-])O: NCC1CCCC1[N+](=O)[O-], -46, -45